Geometry (computed, isolated molecules, Å, at the energy minimum):

18
C7H10S
C 0.782 -0.132 -1.882
C 1.251 -0.626 -2.877
H -1.914 0.726 -0.998
H 1.685 -1.988 -0.312
H -1.845 -0.638 1.550
C -0.047 0.581 1.685
C -1.445 0.274 1.113
C 0.222 0.449 -0.669
H 0.118 0.145 2.669
H 0.099 1.658 1.775
H -1.429 -0.937 -0.700
C 0.934 0.057 0.637
C -1.253 0.095 -0.409
H 1.919 0.512 0.714
S 1.093 -1.739 0.862
H 0.314 1.538 -0.743
H -2.143 1.077 1.344
H 1.658 -1.052 -3.760
SMILES: C#C[C@H]1CCC[C@H]1S

22
C8H11ClO2
H -1.124 0.131 -0.046
C -2.827 1.795 -0.879
H -4.382 1.578 0.466
O -1.533 1.684 -1.308
C 1.220 -0.494 -1.268
Cl -0.127 2.028 0.910
H 2.077 -0.611 -1.920
H 1.859 -0.038 1.679
C 0.952 -1.664 -0.367
H 0.043 -1.526 0.216
H -2.732 1.043 1.109
H 0.866 -2.573 -0.961
H 3.051 -1.173 2.380
C 2.102 -1.085 1.862
C 2.148 -1.840 0.563
H 0.868 1.445 -1.988
C -3.326 1.437 0.301
C 0.553 0.660 -1.313
O 3.085 -2.531 0.236
H -3.431 2.232 -1.659
C -0.644 0.994 -0.499
H 1.304 -1.492 2.485
SMILES: C=CO[C@H](Cl)/C=C\CC(C)=O